Bond dissociation enthalpies of CCC=CBr, calculated (gas phase, 298.15 K, ±1.7 kJ/mol)

bond: radicals formed, bond dissociation enthalpy (kJ/mol)
C-H: CCC=[C]Br + [H], 455
C-H: CC[C]=CBr + [H], 444
C-H: [CH2]CC=CBr + [H], 426
C-C: [CH2]C + [CH]=CBr, 418
C-H: C[CH]C=CBr + [H], 349
C-Br: [CH]=CCC + [Br], 340
C-C: [CH3] + [CH2]C=CBr, 310